Reaction enthalpies from bond strengths (calculated, isolated molecules, 298.15 K, bond dissociation enthalpies in kJ/mol, ±3 kJ/mol)

C#Cc1ccc2cccc(C(=O)O)c2c1 + hydrogen peroxide (OO) → O=C(O)c1cccc2ccc(O)cc12 + hydroxyacetylene (C#CO); broken C-C in C#Cc1ccc2cccc(C(=O)O)c2c1 583.5, O-O in hydrogen peroxide (OO) 209.5; formed C-O in O=C(O)c1cccc2ccc(O)cc12 472.3, C-O in hydroxyacetylene (C#CO) 512.3; ΔH 793.0 - 984.6 = -191.6 kJ/mol